Reaction energies, computed (isolated molecules, 298.15 K, machine-learned potential, ±3 kJ/mol):

{"reaction": "CS(=O)(=O)NC(N)=S + chlorine (ClCl) -> NC(=S)NS(=O)(=O)CCl + hydrogen chloride (Cl)", "type": "chlorination of a saturated carbon", "heat_of_reaction_kj_per_mol": -91.4, "gibbs_energy_of_reaction_kj_per_mol": -88.8}
{"reaction": "CS(=O)NC(=S)NCO + chlorine (ClCl) -> O=S(CCl)NC(=S)NCO + hydrogen chloride (Cl)", "type": "chlorination of a saturated carbon", "heat_of_reaction_kj_per_mol": -90.7, "gibbs_energy_of_reaction_kj_per_mol": -88.4}
{"reaction": "CS(=O)NC(N)=S + chlorine (ClCl) -> NC(=S)NS(=O)CCl + hydrogen chloride (Cl)", "type": "chlorination of a saturated carbon", "heat_of_reaction_kj_per_mol": -100.6, "gibbs_energy_of_reaction_kj_per_mol": -98.0}
{"reaction": "CSNC(=S)NC(=O)O + methylamine (CN) -> CNC(=O)NC(=S)NSC + water (O)", "type": "condensation of the acid with methylamine", "heat_of_reaction_kj_per_mol": -35.8, "gibbs_energy_of_reaction_kj_per_mol": -34.7}